Bond dissociation enthalpies (calculated, isolated molecules, 298.15 K, machine-learned potential, ±1.9 kJ/mol)

CC(=O)C1C=C(C#N)C1

bond: radicals formed, bond dissociation enthalpy (kJ/mol)
- C-C: acetyl radical (C[C]=O) + N#CC1=C[CH]C1, 293
- C-H: CC(=O)[C]1C=C(C#N)C1 + hydrogen atom ([H]), 344
- C-C: methyl radical ([CH3]) + N#CC1=CC([C]=O)C1, 356
- C-H: CC(=O)C1[CH]C(C#N)=C1 + hydrogen atom ([H]), 392
- C-H: [CH2]C(=O)C1C=C(C#N)C1 + hydrogen atom ([H]), 404
- C-H: CC(=O)C1[C]=C(C#N)C1 + hydrogen atom ([H]), 473
- C-C: CC(=O)C1C=[C]C1 + [C]#N, 559

OB(O)C1C=C1S

- S-H: OB(O)C1C=C1[S] + hydrogen atom ([H]), 326
- C-S: OB(O)C1[C]=C1 + sulfanyl radical ([SH]), 362
- C-H: OB(O)[C]1C=C1S + hydrogen atom ([H]), 371
- C-B: O[B]O + SC1=C[CH]1, 432
- C-H: OB(O)C1[C]=C1S + hydrogen atom ([H]), 456
- O-H: [O]B(O)C1C=C1S + hydrogen atom ([H]), 472
- B-O: hydroxyl radical ([OH]) + O[B]C1C=C1S, 627